Bond lengths and angles, calculated (gas phase, atoms numbered as in the SMILES, hydrogens last)

**CS/N=C\C=C\N**

| bond | length (Å) |
| --- | --- |
| C1-S2 | 1.790 |
| S2-N3 | 1.695 |
| N3=C4 | 1.287 |
| C4-C5 | 1.443 |
| C5=C6 | 1.347 |
| C6-N7 | 1.372 |
| C1-H8 | 1.086 |
| C1-H9 | 1.088 |
| C1-H10 | 1.086 |
| C4-H11 | 1.088 |
| C5-H12 | 1.083 |
| C6-H13 | 1.083 |
| N7-H14 | 1.005 |
| N7-H15 | 1.003 |

| angle | value (degrees) |
| --- | --- |
| C1-S2-N3 | 97.0 |
| S2-N3-C4 | 118.3 |
| N3-C4-C5 | 128.5 |
| C4-C5-C6 | 120.3 |
| C5-C6-N7 | 125.9 |

**Fc1nc(Cn2cccc2)no1**

| bond | length (Å) |
| --- | --- |
| F1-C2 | 1.292 |
| C2:N3 | 1.282 |
| N3:C4 | 1.379 |
| C4-C5 | 1.493 |
| C5-N6 | 1.441 |
| N6:C7 | 1.372 |
| C7:C8 | 1.372 |
| C8:C9 | 1.421 |
| C9:C10 | 1.372 |
| C4:N11 | 1.303 |
| N11:O12 | 1.415 |
| O12:C2 | 1.320 |
| C10:N6 | 1.372 |
| C5-H13 | 1.087 |
| C5-H14 | 1.089 |
| C7-H15 | 1.076 |
| C8-H16 | 1.076 |
| C9-H17 | 1.075 |
| C10-H18 | 1.076 |

| angle | value (degrees) |
| --- | --- |
| F1-C2-N3 | 127.1 |
| F1-C2-O12 | 115.8 |
| N3-C2-O12 | 117.1 |
| C2-N3-C4 | 100.0 |
| N3-C4-C5 | 123.0 |
| N3-C4-N11 | 115.4 |
| C5-C4-N11 | 121.6 |
| C4-C5-N6 | 111.9 |
| C5-N6-C7 | 125.0 |
| C5-N6-C10 | 125.4 |
| C7-N6-C10 | 109.3 |
| N6-C7-C8 | 108.0 |
| C7-C8-C9 | 107.3 |
| C8-C9-C10 | 107.3 |